Bond dissociation enthalpy by substituent, computed (gas phase, 298.15 K, from a machine-learned potential, ±0.017 eV)

substituent        molecule                              product                    bond dissociation enthalpy (eV)
2-furyl            2-methoxymethylfuran, COCc1ccco1      C[O] + [CH2]c1ccco1        2.983
2-thienyl          2-methoxymethylthiophene, COCc1cccs1  C[O] + [CH2]c1cccs1        3.049
4-cyanophenyl      COCc1ccc(C#N)cc1                      C[O] + [CH2]c1ccc(C#N)cc1  3.126
4-methylphenyl     COCc1ccc(C)cc1                        C[O] + [CH2]c1ccc(C)cc1    3.151
4-fluorophenyl     COCc1ccc(F)cc1                        C[O] + [CH2]c1ccc(F)cc1    3.164
silyl              COC[SiH3]                             C[O] + [CH2][SiH3]         3.411
dimethylphosphino  COCP(C)C                              C[O] + [CH2]P(C)C          3.420
methoxycarbonyl    COCC(=O)OC                            C[O] + [CH2]C(=O)OC        3.434
carbamoyl          COCC(N)=O                             C[O] + [CH2]C(N)=O         3.601
fluoromethyl       COCCF                                 C[O] + [CH2]CF             3.703
difluoromethyl     COCC(F)F                              C[O] + [CH2]C(F)F          3.714
carboxymethyl      COCCC(=O)O                            C[O] + [CH2]CC(=O)O        3.714
methyl             CCOC                                  [CH2]C + C[O]              3.717
ethyl              CCCOC                                 [CH2]CC + C[O]             3.726
chloro             COCCl                                 C[O] + [CH2]Cl             3.747
cyanomethyl        COCCC#N                               C[O] + [CH2]CC#N           3.759
hydroxymethyl      COCCO                                 C[O] + [CH2]CO             3.789
methoxy            COCOC                                 C[O] + [CH2]OC             3.845
phenoxy            COCOc1ccccc1                          C[O] + [CH2]Oc1ccccc1      3.872
fluoro             COCF                                  C[O] + [CH2]F              4.081